# Vibrations (calculated, gas phase, harmonic)

## O=C(O)N(Oc1ccccc1)c1cccs1, C11H9NO3S

Frequencies (harmonic, cm-1): 26, 34, 40, 56, 98, 158, 196, 222, 286, 321, 340, 407, 416, 418, 491, 512, 535, 568, 584, 612, 618, 683, 694, 699, 724, 753, 759, 764, 816, 821, 835, 864, 908, 909, 980, 983, 1000, 1017, 1044, 1068, 1100, 1102, 1146, 1171, 1184, 1211, 1240, 1280, 1307, 1333, 1352, 1399, 1484, 1494, 1514, 1526, 1585, 1644, 1653, 1786, 3188, 3196, 3207, 3214, 3219, 3222, 3243, 3254, 3803
Zero-point energy: 480.4 kJ/mol
Entropy at 298.15 K (vibrations below 60 cm^-1 counted as 60): 491.5 J/(mol K)
Rotational constants (GHz): 0.818, 0.349, 0.283

## O=C(O)N(S)C(=O)O, C2H3NO4S

Frequencies (harmonic, cm-1): 84, 114, 197, 272, 312, 331, 449, 473, 506, 669, 682, 767, 776, 780, 867, 996, 1051, 1108, 1229, 1257, 1416, 1505, 1783, 1878, 2659, 3315, 3617
Zero-point energy: 174.0 kJ/mol
Entropy at 298.15 K (vibrations below 60 cm^-1 counted as 60): 363.1 J/(mol K)
Rotational constants (GHz): 2.185, 1.910, 1.027

## O=C(O)N(S)CO, C2H5NO3S

Frequencies (harmonic, cm-1): 72, 105, 137, 246, 308, 365, 456, 504, 512, 560, 612, 754, 802, 959, 1013, 1086, 1115, 1130, 1229, 1321, 1410, 1430, 1468, 1504, 1771, 2637, 3084, 3170, 3802, 3805
Zero-point energy: 223.5 kJ/mol
Entropy at 298.15 K (vibrations below 60 cm^-1 counted as 60): 364.0 J/(mol K)
Rotational constants (GHz): 2.459, 2.342, 1.307

## O=C(O)N(S)c1ccc(F)cc1, C7H6FNO2S

Frequencies (harmonic, cm-1): 34, 68, 81, 115, 199, 222, 265, 344, 357, 396, 424, 448, 492, 538, 559, 571, 644, 685, 728, 782, 818, 834, 850, 949, 955, 970, 1003, 1034, 1099, 1115, 1173, 1197, 1261, 1302, 1314, 1321, 1436, 1449, 1552, 1649, 1659, 1794, 2637, 3202, 3210, 3222, 3224, 3802
Zero-point energy: 322.9 kJ/mol
Entropy at 298.15 K (vibrations below 60 cm^-1 counted as 60): 435.9 J/(mol K)
Rotational constants (GHz): 1.787, 0.467, 0.404

## O=C(O)N(S)c1ccc([N+](=O)[O-])cc1, C7H6N2O4S

Frequencies (harmonic, cm-1): 35, 55, 62, 76, 121, 166, 214, 242, 261, 314, 339, 406, 419, 483, 488, 521, 533, 559, 635, 654, 698, 740, 768, 781, 836, 866, 871, 951, 980, 991, 1004, 1034, 1098, 1128, 1136, 1195, 1199, 1292, 1323, 1344, 1386, 1430, 1448, 1536, 1587, 1646, 1659, 1797, 2644, 3212, 3227, 3240, 3240, 3802
Zero-point energy: 351.0 kJ/mol
Entropy at 298.15 K (vibrations below 60 cm^-1 counted as 60): 473.8 J/(mol K)
Rotational constants (GHz): 1.577, 0.300, 0.266

## O=C(O)N([SiH3])Br, CH4BrNO2Si

Frequencies (harmonic, cm-1): 93, 108, 155, 198, 205, 374, 467, 556, 622, 690, 707, 780, 954, 966, 968, 987, 1053, 1220, 1473, 1750, 2288, 2296, 2300, 3804
Zero-point energy: 149.6 kJ/mol
Entropy at 298.15 K (vibrations below 60 cm^-1 counted as 60): 368.6 J/(mol K)
Rotational constants (GHz): 2.506, 1.503, 0.950